## Calculated proton affinities (gas phase, 298.15 K, ±3 kJ/mol)

### COCNS(=O)(=O)c1cccc(CN)c1

ion formed: atom, proton affinity (kJ/mol)
COCNS(=O)(=O)c1cccc(C[NH3+])c1: N, 917.3
C[OH+]CNS(=O)(=O)c1cccc(CN)c1: O, 864.4
COCNS(=O)(=[OH+])c1cccc(CN)c1: O, 857.8

### COCNS(=O)(=O)c1cccc(Cl)c1

C[OH+]CNS(=O)(=O)c1cccc(Cl)c1: O, 840.1
COCNS(=O)(=[OH+])c1cccc(Cl)c1: O, 836.1

### COCNS(=O)(=O)c1cccc(N(C)C)c1

COCNS(=O)(=O)c1cccc([NH+](C)C)c1: N, 926.4
COCNS(=O)(=[OH+])c1cccc(N(C)C)c1: O, 873.8
C[OH+]CNS(=O)(=O)c1cccc(N(C)C)c1: O, 856.8

### COCNS(=O)(=O)c1cccc(O)c1

C[OH+]CNS(=O)(=O)c1cccc(O)c1: O, 852.7
COCNS(=O)(=[OH+])c1cccc(O)c1: O, 851.7
COCNS(=O)(=O)c1cccc([OH2+])c1: O, 733.7

### COCNS(=O)(=O)c1cccc(OC(C)=O)c1

C[OH+]CNS(=O)(=O)c1cccc(OC(C)=O)c1: O, 868.5
COCNS(=O)(=[OH+])c1cccc(OC(C)=O)c1: O, 848.5
COCNS(=O)(=O)c1cccc(OC(C)=[OH+])c1: O, 826.9

### COCNS(=O)(=O)c1cccc(S(C)(=O)=O)c1

C[OH+]CNS(=O)(=O)c1cccc(S(C)(=O)=O)c1: O, 838.5
COCNS(=O)(=[OH+])c1cccc(S(C)(=O)=O)c1: O, 832.8
COCNS(=O)(=O)c1cccc(S(C)(=O)=[OH+])c1: O, 815.5